## Enthalpies of isomers of C17H26N6O, calculated (isolated molecules, 298.15 K, ±0.3 kcal/mol)

| isomer | relative enthalpy (kcal/mol) |
| --- | --- |
| C[C@@H]([C@@H]1C[C@H]2CNC[C@H]21)[C@]1(N)CCN(C)[C@@H]1C#Cc1nc(N)no1 | 0.0 |
| C[C@@H]([C@@H]1C[C@@H]2CNC[C@@H]21)[C@]1(N)CCN(C)[C@H]1C#Cc1nc(N)no1 | 2.2 |